A distorted molecule, computed positions (Å) and forces (eV/Å, ±0.009). Atoms in the order of the SMILES, hydrogens last

## CC(=O)O/C(O)=C/C(=O)Cc1ccc(F)cc1

Energy above the relaxed shape: 1.479 eV

28
positions, forces
C 0.786 -2.955 -4.056 -1.283 2.340 -0.897
C 0.249 -1.872 -3.050 1.121 -3.648 -0.866
O 0.398 -0.714 -3.138 -0.191 1.591 0.183
O -0.340 -2.604 -2.039 -0.206 0.436 0.864
C -0.869 -2.035 -0.923 -0.484 2.145 -0.745
O -1.314 -2.893 -0.110 0.362 -3.297 -0.636
C -1.062 -0.696 -0.686 0.121 0.595 0.992
C -1.659 -0.255 0.568 -0.013 -2.964 0.877
O -2.092 -1.150 1.384 0.343 2.099 -0.941
C -1.700 1.210 0.935 -2.994 0.533 -1.229
C -0.433 1.716 1.502 0.247 -2.128 0.863
C -0.008 1.134 2.816 1.294 3.950 -4.814
C 1.227 1.551 3.220 0.616 0.084 1.789
C 2.054 2.405 2.509 -0.141 0.272 -2.386
F 3.276 2.759 2.963 -0.623 -0.228 0.298
C 1.689 2.816 1.239 -1.016 0.618 -1.421
C 0.386 2.447 0.677 2.741 0.654 2.574
H 1.439 -3.682 -3.578 0.107 0.298 -0.044
H 1.265 -2.272 -4.853 -0.516 -1.744 0.991
H -0.127 -3.498 -4.444 1.142 0.594 0.192
H -1.766 -2.439 0.617 -0.515 1.111 1.268
H -0.591 0.034 -1.274 0.239 0.620 -0.850
H -2.534 1.340 1.685 0.728 -0.241 -0.830
H -2.046 1.744 -0.054 0.866 -0.617 1.917
H -0.672 0.590 3.355 -1.601 -1.621 1.536
H 1.594 1.360 4.204 0.079 -0.619 0.587
H 2.309 3.492 0.613 -0.181 -0.666 0.775
H 0.121 2.831 -0.293 -0.246 -0.165 -0.046